Calculated bond dissociation enthalpy by substituent (isolated molecules, 298.15 K, from a machine-learned potential, ±2 kJ/mol):

substituent,molecule,product,bond dissociation enthalpy (kJ/mol)
methoxycarbonyl,CCCNC(=O)C(N)C(=O)OC,CCCNC(=O)[CH]C(=O)OC + [NH2],326.2
formyl,CCCNC(=O)C(N)C=O,CCCNC(=O)[CH]C=O + [NH2],332.9
acetyl,CCCNC(=O)C(N)C(C)=O,CCCNC(=O)[CH]C(C)=O + [NH2],334.0
dimethylamino,CCCNC(=O)C(N)N(C)C,CCCNC(=O)[CH]N(C)C + [NH2],335.3
cyclopropyl,CCCNC(=O)C(N)C1CC1,CCCNC(=O)[CH]C1CC1 + [NH2],336.2
methyl,CCCNC(=O)C(C)N,C[CH]C(=O)NCCC + [NH2],345.2
tert-butyl,CCCNC(=O)C(N)C(C)(C)C,CCCNC(=O)[CH]C(C)(C)C + [NH2],345.2
chloro,CCCNC(=O)C(N)Cl,CCCNC(=O)[CH]Cl + [NH2],351.3
carbamoyl,CCCNC(=O)C(N)C(N)=O,CCCNC(=O)[CH]C(N)=O + [NH2],352.6
2-oxopropyl,CCCNC(=O)C(N)CC(C)=O,CCCNC(=O)[CH]CC(C)=O + [NH2],355.9
bromo,CCCNC(=O)C(N)Br,CCCNC(=O)[CH]Br + [NH2],356.1
nitro,CCCNC(=O)C(N)[N+](=O)[O-],CCCNC(=O)[CH][N+](=O)[O-] + [NH2],363.8

substituent,molecule,product,bond dissociation enthalpy (kJ/mol)
methylsulfonyl,CS(=O)(=O)CCCC(=O)O,CS(=O)(=O)C[CH]CC(=O)O + [H],407.1
bromo,O=C(O)CCCBr,O=C(O)C[CH]CBr + [H],408.0
aminomethyl,NCCCCC(=O)O,NCC[CH]CC(=O)O + [H],409.3
methylthio,CSCCCC(=O)O,CSC[CH]CC(=O)O + [H],411.8
hydroxymethyl,O=C(O)CCCCO,O=C(O)C[CH]CCO + [H],413.5
H,CCCC(=O)O,C[CH]CC(=O)O + [H],414.5
methyl,CCCCC(=O)O,CC[CH]CC(=O)O + [H],415.9
benzyl,O=C(O)CCCCc1ccccc1,O=C(O)C[CH]CCc1ccccc1 + [H],416.7
cyclopropyl,O=C(O)CCCC1CC1,O=C(O)C[CH]CC1CC1 + [H],418.3
vinyl,C=CCCCC(=O)O,C=CC[CH]CC(=O)O + [H],418.4
methoxycarbonyl,COC(=O)CCCC(=O)O,COC(=O)C[CH]CC(=O)O + [H],418.9
acetoxy,CC(=O)OCCCC(=O)O,CC(=O)OC[CH]CC(=O)O + [H],421.4

substituent,molecule,product,bond dissociation enthalpy (kJ/mol)
hydroxymethyl,COP(=O)(OC)c1ccc(CO)cc1,COP(=O)(OC)c1[c]cc(CO)cc1 + [H],473.1
cyclopropyl,COP(=O)(OC)c1ccc(C2CC2)cc1,COP(=O)(OC)c1[c]cc(C2CC2)cc1 + [H],473.2
phenyl,COP(=O)(OC)c1ccc(-c2ccccc2)cc1,COP(=O)(OC)c1[c]cc(-c2ccccc2)cc1 + [H],473.4
methoxy,COc1ccc(P(=O)(OC)OC)cc1,COc1c[c]c(P(=O)(OC)OC)cc1 + [H],473.5
H,COP(=O)(OC)c1ccccc1,COP(=O)(OC)c1[c]cccc1 + [H],473.7
bromo,COP(=O)(OC)c1ccc(Br)cc1,COP(=O)(OC)c1[c]cc(Br)cc1 + [H],474.2
ethynyl,C#Cc1ccc(P(=O)(OC)OC)cc1,C#Cc1c[c]c(P(=O)(OC)OC)cc1 + [H],474.6
acetoxy,COP(=O)(OC)c1ccc(OC(C)=O)cc1,COP(=O)(OC)c1[c]cc(OC(C)=O)cc1 + [H],474.8